## Proton affinities of COC(C)OS(C)(=O)=O, computed (gas phase, 298.15 K, ±0.02 eV)

ion formed,atom,proton affinity (eV)
C[OH+]C(C)OS(C)(=O)=O,O,8.476